# Conformers, computed (isolated molecules, atoms numbered as in the SMILES, hydrogens last, from a machine-learned potential, ±0.004 eV)

## N[C@]12CN[C@H]1C[C@H]1CCN[C@]1(/C=N\O)N2

conformer	shape	energy above the lowest (eV)
1	H16-N1-C2-C3 176°; N10-C11-C12-N13 -49°; C12-N13-O14-H31 25°; hydrogen bond O14-H···N10 1.78 Å	0.000
2	H16-N1-C2-C3 165°; N10-C11-C12-N13 -76°; C12-N13-O14-H31 179°; hydrogen bond N15-H···O14 2.15 Å	0.055
3	H16-N1-C2-C3 165°; N10-C11-C12-N13 -82°; C12-N13-O14-H31 -14°; hydrogen bond O14-H···N15 1.78 Å	0.080
4	H16-N1-C2-C3 163°; N10-C11-C12-N13 -54°; C12-N13-O14-H31 -179°; hydrogen bond N10-H···O14 2.14 Å	0.087
5	H16-N1-C2-C3 44°; N10-C11-C12-N13 -75°; C12-N13-O14-H31 179°; hydrogen bond N15-H···O14 2.16 Å	0.130

## O=S(=O)([C@H]1CCC[C@H]1S)[C@@H]1C[C@@H]2CCCCC[C@@H]2CN1

conformer	shape	energy above the lowest (eV)
1	O1-S2-C4-C5 74°; C7-C8-S9-H29 36°; O1-S2-C10-C11 82°; S2 on C10 equatorial; C13 on C12 equatorial; C17 on C18 axial	0.000
2	O1-S2-C4-C5 -55°; C7-C8-S9-H29 177°; O1-S2-C10-C11 -56°; S2 on C10 equatorial; C13 on C12 equatorial; C17 on C18 axial	0.049
3	O1-S2-C4-C5 -154°; C7-C8-S9-H29 179°; O1-S2-C10-C11 -163°; S2 on C10 equatorial; C13 on C12 equatorial; C17 on C18 axial	0.101
4	O1-S2-C4-C5 -66°; C7-C8-S9-H29 146°; O1-S2-C10-C11 -30°; S2 on C10 equatorial; C13 on C12 equatorial; C17 on C18 axial	0.102
5	O1-S2-C4-C5 -157°; C7-C8-S9-H29 177°; O1-S2-C10-C11 -35°; S2 on C10 equatorial; C13 on C12 equatorial; C17 on C18 axial	0.134

## O=S(=O)([C@H]1CCC[C@@H]1S)[C@@H]1C[C@H]2CCCCC[C@@H]2CN1

conformer	shape	energy above the lowest (eV)
1	O1-S2-C4-C5 169°; C7-C8-S9-H29 -168°; O1-S2-C10-C11 -67°; S2 on C10 axial; C13 on C12 equatorial; C17 on C18 equatorial	0.000
2	O1-S2-C4-C5 -75°; C7-C8-S9-H29 71°; O1-S2-C10-C11 64°	0.077
3	O1-S2-C4-C5 -63°; C7-C8-S9-H29 -60°; O1-S2-C10-C11 97°; hydrogen bond N20-H···O1 2.17 Å	0.139
4	O1-S2-C4-C5 -35°; C7-C8-S9-H29 -50°; O1-S2-C10-C11 -52°	0.150
5	O1-S2-C4-C5 -48°; C7-C8-S9-H29 -49°; O1-S2-C10-C11 -79°	0.159